# Calculated isomers of C6H8N2O2 (gas phase, 298.15 K, ±0.5 kcal/mol)

| isomer | enthalpy above the lowest of these (kcal/mol) |
| --- | --- |
| OCCOc1ncccn1 | 0.0 |
| c1nc2c([nH]1)CCOCO2 | 6.0 |
| OCCc1ccc(O)nn1 | 9.5 |